Reaction enthalpies from bond strengths, calculated (isolated molecules, 298.15 K, bond dissociation enthalpies in kJ/mol, from a machine-learned potential, ±2 kJ/mol)

C=CCC(=O)OCOC + hydrogen sulfide (S) -> C=CCS + COCOC=O; broken C-C in C=CCC(=O)OCOC 322.7, S-H in hydrogen sulfide (S) 380.5; formed C-S in C=CCS 252.7, C-H in COCOC=O 407.4; ΔH 703.2 - 660.1 = 43.1 kJ/mol